Geometry (computed, isolated molecules, Å, at the energy minimum)

O=C(c1cccc2c[nH]nc12)[C@@]12CCC[C@H](C(F)(F)F)[C@H]1CCC2, C18H19F3N2O:

43
O=C(c1cccc2c[nH]nc12)[C@@]12CCC[C@H](C(F)(F)F)[C@H]1CCC2
O -0.931 0.863 -1.599
C -0.710 0.427 -0.484
C -1.841 -0.288 0.216
C -2.720 -0.952 -0.610
C -3.837 -1.688 -0.136
C -4.119 -1.759 1.200
C -3.257 -1.077 2.088
C -3.236 -0.904 3.468
N -2.164 -0.135 3.717
N -1.459 0.228 2.637
C -2.120 -0.349 1.616
C 0.674 0.554 0.152
C 1.078 -0.747 0.842
C 1.220 -1.856 -0.201
C 2.222 -1.505 -1.299
C 1.903 -0.160 -1.967
C 2.985 0.181 -2.963
F 3.180 -0.814 -3.843
F 4.169 0.409 -2.370
F 2.697 1.274 -3.681
C 1.759 0.909 -0.889
C 1.515 2.375 -1.270
C 0.792 2.973 -0.040
C 0.694 1.843 0.998
H -2.536 -0.903 -1.674
H -4.469 -2.193 -0.853
H -4.969 -2.315 1.568
H -3.883 -1.254 4.253
H -1.850 0.186 4.615
H 2.040 -0.579 1.336
H 0.369 -1.033 1.615
H 0.242 -2.054 -0.651
H 1.528 -2.785 0.282
H 2.248 -2.296 -2.047
H 3.222 -1.442 -0.861
H 0.981 -0.229 -2.547
H 2.690 0.882 -0.310
H 0.895 2.449 -2.158
H 2.457 2.880 -1.478
H 1.312 3.839 0.367
H -0.207 3.303 -0.324
H -0.158 1.936 1.665
H 1.593 1.806 1.618

Rotational constants (GHz): 0.533, 0.145, 0.136

C1C[C@H]2CNN[C@]2(NC[C@H]2CCNCO2)CCN1, C12H25N5O:

43
C1C[C@H]2CNN[C@]2(NC[C@H]2CCNCO2)CCN1
C 1.077 -0.254 -2.781
C 0.888 1.186 -2.277
C 1.678 1.537 -1.021
C 1.255 2.868 -0.377
N 1.373 2.682 1.089
N 1.959 1.391 1.317
C 1.608 0.557 0.162
N 0.222 0.149 0.353
C -0.025 -0.774 1.446
C -1.512 -1.030 1.570
C -2.325 0.218 1.929
C -3.735 0.086 1.341
N -4.144 -1.314 1.261
C -3.285 -2.031 0.354
O -1.942 -1.538 0.311
C 2.623 -0.578 0.041
C 2.369 -1.517 -1.128
N 2.370 -0.835 -2.423
H 0.259 -0.887 -2.407
H 0.993 -0.258 -3.867
H -0.176 1.362 -2.103
H 1.192 1.883 -3.060
H 2.732 1.593 -1.297
H 1.902 3.684 -0.700
H 0.228 3.126 -0.636
H 0.438 2.598 1.463
H 2.963 1.528 1.322
H -0.161 -0.244 -0.495
H 0.474 -1.743 1.316
H 0.348 -0.325 2.368
H -1.659 -1.804 2.335
H -1.824 1.102 1.533
H -2.368 0.311 3.016
H -3.758 0.486 0.327
H -4.466 0.641 1.927
H -4.102 -1.731 2.181
H -3.646 -1.922 -0.668
H -3.287 -3.088 0.632
H 3.616 -0.136 -0.079
H 2.633 -1.156 0.967
H 1.422 -2.055 -0.966
H 3.163 -2.264 -1.143
H 2.629 -1.503 -3.134

Rotational constants (GHz): 0.646, 0.280, 0.244

C1C[C@H]2CNN[C@@]2(NC[C@H]2CCNCO2)CCN1, C12H25N5O:

43
C1C[C@H]2CNN[C@@]2(NC[C@H]2CCNCO2)CCN1
C -1.219 -0.068 3.769
C -0.155 0.951 3.375
C 0.106 1.083 1.874
C 1.032 2.269 1.586
N 2.386 1.715 1.559
N 2.252 0.413 0.975
C 0.856 -0.094 1.186
N 0.204 -0.467 -0.060
C 0.005 0.558 -1.070
C -0.560 -0.074 -2.320
C -0.866 0.934 -3.416
C -1.296 0.193 -4.680
N -0.356 -0.862 -5.050
C -0.075 -1.710 -3.929
O 0.403 -1.018 -2.780
C 0.972 -1.370 2.018
C -0.337 -1.969 2.518
N -0.713 -1.429 3.820
H -1.583 0.178 4.768
H -2.070 0.037 3.076
H -0.502 1.929 3.717
H 0.765 0.734 3.923
H -0.863 1.208 1.387
H 0.960 3.060 2.333
H 0.823 2.703 0.606
H 2.699 1.562 2.510
H 2.399 0.539 -0.019
H 0.710 -1.236 -0.485
H 0.922 1.097 -1.350
H -0.708 1.300 -0.708
H -1.478 -0.619 -2.055
H 0.033 1.521 -3.618
H -1.650 1.618 -3.084
H -2.267 -0.280 -4.511
H -1.411 0.875 -5.520
H 0.509 -0.451 -5.381
H 0.696 -2.428 -4.189
H -0.998 -2.237 -3.661
H 1.490 -2.095 1.384
H 1.628 -1.185 2.868
H -0.205 -3.044 2.646
H -1.116 -1.821 1.758
H -1.422 -2.023 4.229

Rotational constants (GHz): 0.789, 0.209, 0.193

C1C[C@H]2CNN[C@@]2(NC[C@@H]2CCNCO2)CCN1, C12H25N5O:

43
C1C[C@H]2CNN[C@@]2(NC[C@@H]2CCNCO2)CCN1
C -0.869 0.441 -4.048
C 0.353 0.049 -3.224
C 0.509 0.702 -1.850
C 0.487 2.235 -1.906
N -0.882 2.527 -1.487
N -1.090 1.698 -0.326
C -0.569 0.378 -0.764
N 0.135 -0.192 0.385
C -0.680 -0.599 1.524
C 0.210 -0.962 2.694
C 1.084 0.179 3.195
C 2.040 -0.341 4.265
N 2.769 -1.528 3.820
C 1.861 -2.515 3.315
O 1.018 -2.055 2.266
C -1.735 -0.502 -1.223
C -2.605 0.009 -2.366
N -2.051 -0.326 -3.676
H -0.661 0.211 -5.093
H -1.035 1.524 -3.973
H 1.245 0.318 -3.796
H 0.362 -1.039 -3.127
H 1.469 0.377 -1.446
H 1.230 2.652 -1.214
H 0.677 2.626 -2.906
H -1.020 3.489 -1.205
H -0.410 1.988 0.383
H 0.685 -0.987 0.085
H -1.321 -1.462 1.313
H -1.325 0.234 1.810
H -0.430 -1.308 3.520
H 0.450 0.973 3.597
H 1.643 0.584 2.351
H 2.757 0.422 4.563
H 1.477 -0.623 5.159
H 3.421 -1.273 3.088
H 2.413 -3.357 2.907
H 1.234 -2.854 4.147
H -1.355 -1.492 -1.491
H -2.381 -0.624 -0.354
H -2.776 1.083 -2.238
H -3.569 -0.495 -2.300
H -2.766 -0.170 -4.374

Rotational constants (GHz): 0.934, 0.201, 0.194

C(=C/[C@H]1C[C@H]2CCCCN[C@@H]2O1)/c1ccccn1, C15H20N2O:

38
C(=C/[C@H]1C[C@H]2CCCCN[C@@H]2O1)/c1ccccn1
C -0.690 3.206 -0.791
C 0.317 2.448 -0.336
C 0.269 1.023 0.097
C 0.599 0.012 -0.994
C 1.018 -1.186 -0.152
C 1.831 -2.262 -0.855
C 2.556 -3.216 0.108
C 1.847 -3.488 1.440
C 2.085 -2.420 2.508
N 1.357 -1.175 2.279
C 1.728 -0.526 1.033
O 1.309 0.825 1.069
C -2.095 2.822 -0.964
C -3.057 3.828 -1.116
C -4.389 3.480 -1.264
C -4.729 2.133 -1.261
C -3.709 1.202 -1.116
N -2.422 1.520 -0.975
H -0.467 4.235 -1.046
H 1.301 2.897 -0.264
H -0.700 0.781 0.536
H 1.436 0.378 -1.595
H -0.253 -0.175 -1.642
H 0.113 -1.635 0.264
H 2.567 -1.794 -1.513
H 1.160 -2.832 -1.500
H 3.547 -2.817 0.336
H 2.729 -4.163 -0.407
H 2.234 -4.425 1.844
H 0.774 -3.629 1.292
H 3.172 -2.255 2.570
H 1.760 -2.805 3.474
H 1.563 -0.527 3.030
H 2.822 -0.521 0.894
H -2.750 4.865 -1.113
H -5.147 4.242 -1.379
H -5.753 1.809 -1.376
H -3.934 0.142 -1.119

Rotational constants (GHz): 1.028, 0.185, 0.176

C(=C/[C@H]1C[C@@H]2CCCCN[C@@H]2O1)/c1ccccn1, C15H20N2O:

38
C(=C/[C@H]1C[C@@H]2CCCCN[C@@H]2O1)/c1ccccn1
C 0.619 0.240 3.303
C 0.910 1.050 2.274
C 0.625 0.841 0.828
C -0.742 1.326 0.361
C -0.516 1.587 -1.139
C -1.132 0.487 -1.998
C -0.965 0.676 -3.506
C 0.371 0.189 -4.052
C 1.579 0.889 -3.455
N 1.674 0.695 -2.009
C 1.027 1.743 -1.234
O 1.524 1.677 0.086
C -0.043 -1.067 3.261
C -0.071 -1.850 4.422
C -0.691 -3.088 4.394
C -1.268 -3.517 3.205
C -1.197 -2.675 2.103
N -0.610 -1.478 2.115
H 0.912 0.567 4.293
H 1.406 1.988 2.492
H 0.766 -0.202 0.542
H -1.516 0.587 0.553
H -0.992 2.247 0.889
H -0.976 2.535 -1.427
H -0.727 -0.482 -1.698
H -2.199 0.471 -1.763
H -1.761 0.134 -4.020
H -1.103 1.733 -3.755
H 0.466 -0.881 -3.856
H 0.390 0.324 -5.136
H 1.549 1.959 -3.712
H 2.482 0.480 -3.907
H 2.646 0.712 -1.730
H 1.299 2.734 -1.618
H 0.391 -1.481 5.326
H -0.724 -3.706 5.280
H -1.765 -4.473 3.130
H -1.640 -2.972 1.160

Rotational constants (GHz): 0.860, 0.216, 0.191